# Effects of one substituent (calculated, isolated molecules, 298.15 K, ±2 kJ/mol)

## Bond dissociation enthalpy

| substituent | molecule | product | bond dissociation enthalpy (kJ/mol) |
| --- | --- | --- | --- |
| ethynyl | C#CCC(O)OC | C#CCC([O])O + [CH3] | 356.7 |
| phenoxy | COC(O)COc1ccccc1 | [CH3] + [O]C(O)COc1ccccc1 | 354.8 |
| H | COC(C)O | [CH3] + CC([O])O | 350.6 |
| propargyl | C#CCCC(O)OC | C#CCCC([O])O + [CH3] | 350.2 |
| cyclopropyl | COC(O)CC1CC1 | [CH3] + [O]C(O)CC1CC1 | 349.5 |
| carbamoyl | COC(O)CC(N)=O | [CH3] + NC(=O)CC([O])O | 362.5 |
| isopropenyl | C=C(C)CC(O)OC | C=C(C)CC([O])O + [CH3] | 352.7 |
| mercapto | COC(O)CS | [CH3] + [O]C(O)CS | 360.7 |
| amino | COC(O)CN | [CH3] + NCC([O])O | 348.8 |
| 4-nitrophenyl | COC(O)Cc1ccc([N+](=O)[O-])cc1 | [CH3] + [O]C(O)Cc1ccc([N+](=O)[O-])cc1 | 354.8 |
| methoxycarbonyl | COC(=O)CC(O)OC | COC(=O)CC([O])O + [CH3] | 361.9 |
| formyl | COC(O)CC=O | [CH3] + [O]C(O)CC=O | 357.3 |
| dimethylphosphino | COC(O)CP(C)C | [CH3] + CP(C)CC([O])O | 357.2 |
| acetamido | COC(O)CNC(C)=O | [CH3] + CC(=O)NCC([O])O | 355.0 |
| phenyl | COC(O)Cc1ccccc1 | [CH3] + [O]C(O)Cc1ccccc1 | 353.4 |
| 4-chlorophenyl | COC(O)Cc1ccc(Cl)cc1 | [CH3] + [O]C(O)Cc1ccc(Cl)cc1 | 353.8 |
| chloro | COC(O)CCl | [CH3] + [O]C(O)CCl | 359.7 |
| 4-methoxyphenyl | COc1ccc(CC(O)OC)cc1 | COc1ccc(CC([O])O)cc1 + [CH3] | 354.5 |
| trifluoromethoxy | COC(O)COC(F)(F)F | [CH3] + [O]C(O)COC(F)(F)F | 359.2 |
| methylsulfonyl | COC(O)CS(C)(=O)=O | [CH3] + CS(=O)(=O)CC([O])O | 365.1 |

## Deprotonation enthalpy

| substituent | molecule | product | deprotonation enthalpy (kJ/mol) |
| --- | --- | --- | --- |
| acetoxy | CC(=O)OC(C)(C)CC=O | CC(=O)OC(C)(C)[CH-]C=O | 1488.5 |
| acetamido | CC(=O)NC(C)(C)CC=O | CC(=O)NC(C)(C)[CH-]C=O | 1455.0 |
| trifluoromethyl | CC(C)(CC=O)C(F)(F)F | CC(C)([CH-]C=O)C(F)(F)F | 1477.9 |
| aminomethyl | CC(C)(CN)CC=O | CC(C)([CH-]C=O)CN | 1501.5 |
| hydroxy | CC(C)(O)CC=O | CC(C)(O)[CH-]C=O | 1479.9 |
| ethyl | CCC(C)(C)CC=O | CCC(C)(C)[CH-]C=O | 1508.7 |
| methylsulfonyl | CC(C)(CC=O)S(C)(=O)=O | CC(C)([CH-]C=O)S(C)(=O)=O | 1438.2 |
| H | CC(C)CC=O | CC(C)[CH-]C=O | 1522.1 |
| phenyl | CC(C)(CC=O)c1ccccc1 | CC(C)([CH-]C=O)c1ccccc1 | 1498.6 |
| amino | CC(C)(N)CC=O | CC(C)(N)[CH-]C=O | 1499.8 |
| cyano | CC(C)(C#N)CC=O | CC(C)(C#N)[CH-]C=O | 1461.8 |
| benzyl | CC(C)(CC=O)Cc1ccccc1 | CC(C)([CH-]C=O)Cc1ccccc1 | 1492.0 |
| mercapto | CC(C)(S)CC=O | CC(C)(S)[CH-]C=O | 1489.9 |
| methylthio | CSC(C)(C)CC=O | CSC(C)(C)[CH-]C=O | 1492.5 |
| dimethylamino | CN(C)C(C)(C)CC=O | CN(C)C(C)(C)[CH-]C=O | 1501.6 |
| methyl | CC(C)(C)CC=O | CC(C)(C)[CH-]C=O | 1514.0 |
| acetyl | CC(=O)C(C)(C)CC=O | CC(=O)C(C)(C)[CH-]C=O | 1481.5 |
| carbamoyl | CC(C)(CC=O)C(N)=O | CC(C)([CH-]C=O)C(N)=O | 1445.7 |
| methoxycarbonyl | COC(=O)C(C)(C)CC=O | COC(=O)C(C)(C)[CH-]C=O | 1498.0 |
| hydroxymethyl | CC(C)(CO)CC=O | CC(C)([CH-]C=O)CO | 1460.5 |